# Enthalpies of isomers (calculated, gas phase, 298.15 K)

## C4H8FNO (±0.7 kJ/mol)

isomer	relative enthalpy (kJ/mol)
C/N=C(/CF)OC	11.6
C/N=C(\CF)OC	0.0

## C15H20O2 (±1.1 kJ/mol)

isomer	relative enthalpy (kJ/mol)
Cc1ccc([C@@H]2CC[C@H](CC(=O)O)CC2)cc1	7.0
Cc1ccc([C@@H]2CC[C@@H](CC(=O)O)CC2)cc1	0.0

## C19H27NO2Si (±1.4 kJ/mol)

isomer	relative enthalpy (kJ/mol)
C=C[C@]12C[C@H](O)C[C@]1(CC(=O)c1ccncc1)C[C@H]2[Si](C)(C)C	134.5
C=C[C@]12C[C@@H](O)C[C@]1(CC(=O)c1ccncc1)C[C@@H]2[Si](C)(C)C	123.9
C=C[C@]12C[C@H](O)C[C@@]1(CC(=O)c1ccncc1)C[C@H]2[Si](C)(C)C	0.0

## C12H12O4 (±3 kJ/mol)

isomer	relative enthalpy (kJ/mol)
Cc1ccc([C@H](O)/C=C/C(=O)C(=O)O)cc1	63.9
O=C(/C=C(\O)C(=O)O)CCc1ccccc1	0.2
COC(=O)[C@H]1C[C@H](c2ccccc2)C(=O)O1	0.0